# Vibrations (calculated, gas phase, harmonic)

## N#CC#CCCC#N, C6H4N2

Frequencies (harmonic, cm-1): 54, 64, 152, 164, 221, 330, 375, 445, 494, 503, 520, 729, 768, 954, 1036, 1037, 1164, 1213, 1295, 1323, 1392, 1481, 1490, 2207, 2303, 2355, 3064, 3080, 3107, 3132
Zero-point energy: 218 kJ/mol
Entropy at 298.15 K (vibrations below 60 cm^-1 counted as 60): 376.3 J/(mol K)
Rotational constants (GHz): 20.138, 0.612, 0.599

## N#CC#CCCF, C5H4FN

Frequencies (harmonic, cm-1): 75, 81, 160, 206, 344, 357, 449, 504, 515, 736, 791, 1067, 1082, 1093, 1161, 1245, 1316, 1318, 1435, 1483, 1529, 2206, 2353, 3063, 3075, 3108, 3137
Zero-point energy: 203 kJ/mol
Entropy at 298.15 K (vibrations below 60 cm^-1 counted as 60): 355.7 J/(mol K)
Rotational constants (GHz): 19.874, 0.818, 0.793

## N#CCC#CCC(N)=O, C6H6N2O

Frequencies (harmonic, cm-1): 28, 35, 43, 146, 184, 296, 305, 338, 356, 391, 430, 513, 550, 607, 671, 817, 862, 934, 938, 953, 1104, 1166, 1234, 1249, 1319, 1349, 1376, 1458, 1469, 1623, 1775, 2306, 2329, 3065, 3073, 3107, 3117, 3603, 3741
Zero-point energy: 292 kJ/mol
Entropy at 298.15 K (vibrations below 60 cm^-1 counted as 60): 411.6 J/(mol K)
Rotational constants (GHz): 3.695, 0.728, 0.613